Distorted molecules, calculated positions (bohr), relaxed positions (bohr), forces (hartree/bohr, ±0.00018) and work on the way back, half of force times distance (hartree). Atoms in the order of the SMILES, hydrogens last

## CC(C)(C)CC(=O)C(=O)CBr

24
positions, relaxed positions, forces, work
C 1.133 2.876 -2.307 1.133 2.876 -2.307 -0.0001 -0.0006 -0.0003 0.0000
C -0.867 0.832 -1.917 -0.867 0.832 -1.917 0.0004 0.0001 -0.0002 0.0000
C -3.072 1.289 -3.721 -3.072 1.289 -3.721 0.0003 0.0000 0.0000 0.0000
C 0.271 -1.767 -2.449 0.271 -1.767 -2.449 0.0000 0.0000 0.0002 0.0000
C -1.935 0.966 0.800 -1.935 0.966 0.800 -0.0003 -0.0008 0.0001 0.0000
C 0.024 0.572 2.809 0.024 0.572 2.809 0.0051 0.0005 0.0029 0.0000
O 1.241 2.258 3.771 1.241 2.258 3.771 -0.0007 -0.0006 -0.0002 0.0000
C 0.443 -2.132 3.795 0.443 -2.132 3.795 0.0071 -0.0174 0.0110 0.0000
O -1.096 -3.773 3.408 -1.096 -3.773 3.408 -0.0039 0.0017 -0.0031 0.0000
C 2.781 -2.704 5.424 2.789 -2.559 5.347 0.0027 0.1067 -0.0435 0.0094
Br 5.630 -2.694 3.026 5.630 -2.694 3.026 -0.0039 -0.0036 0.0051 0.0000
H 1.806 2.832 -4.254 1.806 2.832 -4.254 -0.0001 0.0000 0.0002 0.0000
H 0.354 4.747 -1.936 0.354 4.747 -1.936 0.0000 0.0003 0.0001 0.0000
H 2.753 2.604 -1.065 2.753 2.604 -1.065 0.0000 0.0001 0.0000 0.0000
H -3.942 3.125 -3.377 -3.942 3.125 -3.377 0.0000 0.0002 0.0001 0.0000
H -4.518 -0.163 -3.499 -4.518 -0.163 -3.499 -0.0001 -0.0001 0.0000 0.0000
H -2.416 1.247 -5.674 -2.416 1.247 -5.674 0.0000 0.0000 0.0001 0.0000
H 0.860 -1.881 -4.420 0.860 -1.881 -4.420 0.0000 0.0001 -0.0002 0.0000
H -1.097 -3.266 -2.094 -1.097 -3.266 -2.094 0.0001 0.0000 0.0001 0.0000
H 1.936 -2.126 -1.288 1.936 -2.126 -1.288 -0.0001 0.0000 -0.0001 0.0000
H -2.740 2.838 1.108 -2.740 2.838 1.108 0.0000 0.0000 0.0001 0.0000
H -3.408 -0.460 1.010 -3.408 -0.460 1.010 0.0001 0.0001 0.0000 0.0000
H 2.689 -4.365 6.304 2.689 -4.365 6.304 -0.0039 -0.0649 0.0335 0.0000
H 3.161 -0.999 6.620 3.161 -0.999 6.620 -0.0026 -0.0217 -0.0060 0.0000

Sum of the work: 0.0094 hartree. Energy above the relaxed shape: 0.0089 hartree

## O/C(=C\C1CC1)Cc1cccs1

24
positions, relaxed positions, forces, work
O -3.996 -1.732 1.736 -4.069 -1.884 1.978 -0.0430 -0.0697 0.0753 0.0160
C -2.290 -0.299 0.679 -2.201 -0.541 0.816 0.0875 -0.0689 0.0659 0.0167
C 0.149 -0.619 1.486 0.217 -0.607 1.545 0.0077 0.0234 -0.0391 -0.0008
C 1.066 -2.367 3.505 1.113 -2.172 3.694 -0.0245 0.1565 0.0884 0.0230
C 3.187 -4.005 3.238 3.251 -3.989 3.285 0.0721 -0.0226 -0.0227 0.0016
C 0.540 -4.909 3.812 0.633 -4.999 3.703 -0.0134 -0.1025 -0.0109 0.0046
C -3.294 0.851 -1.444 -3.277 0.979 -1.324 -0.0512 0.1208 0.0304 0.0091
C -1.412 2.290 -2.764 -1.373 2.406 -2.841 0.0069 0.0572 -0.0270 0.0045
C -0.644 4.754 -2.855 -0.662 4.876 -2.581 -0.0373 0.0882 0.1207 0.0223
C 1.430 5.741 -4.192 1.262 5.611 -4.309 -0.0570 -0.1632 -0.0464 0.0181
C 1.926 3.705 -5.942 1.974 3.677 -5.859 0.0189 0.0261 0.0245 0.0011
S 0.097 1.109 -5.102 0.320 0.973 -5.218 0.0635 -0.0494 -0.0837 0.0153
H -3.299 -2.944 3.158 -3.293 -2.875 3.295 -0.0160 0.0455 -0.0496 -0.0019
H 1.582 0.494 0.414 1.564 0.548 0.533 -0.0090 -0.0113 0.0146 0.0006
H 0.940 -1.276 5.518 1.078 -1.281 5.538 0.0082 -0.0216 -0.0452 0.0002
H 4.710 -4.356 4.829 4.615 -4.223 4.783 -0.0339 0.0154 -0.0405 0.0036
H 3.801 -3.991 1.105 4.001 -4.107 1.391 -0.0049 -0.0127 0.0487 0.0072
H 0.333 -5.982 5.660 0.237 -5.909 5.487 -0.0055 0.0214 -0.0299 0.0036
H -0.243 -5.641 2.053 -0.325 -5.792 2.083 -0.0076 -0.0166 0.0127 0.0018
H -4.898 2.343 -0.542 -4.642 2.313 -0.537 0.0380 -0.0314 -0.0254 0.0053
H -4.440 -0.314 -2.458 -4.360 -0.306 -2.522 -0.0242 -0.0381 -0.0349 0.0000
H -1.503 6.087 -1.270 -1.493 6.118 -1.190 0.0133 -0.0257 -0.0331 -0.0017
H 1.955 7.510 -4.205 2.065 7.483 -4.404 0.0326 0.0873 -0.0008 0.0007
H 3.551 3.660 -7.274 3.369 3.700 -7.341 -0.0215 -0.0083 0.0081 0.0015

Sum of the work: 0.1525 hartree. Energy above the relaxed shape: 0.1540 hartree

## CN(C)CC[C@@H](Br)B(O)O

23
positions, relaxed positions, forces, work
C 3.627 0.173 -0.777 3.644 0.184 -0.478 0.0439 -0.0376 0.1775 0.0267
N 1.181 0.993 0.119 0.999 0.870 0.041 -0.0497 -0.0386 -0.0708 0.0097
C 0.765 3.762 -0.414 0.657 3.580 -0.457 0.0110 -0.0410 0.0068 0.0030
C 0.278 0.067 2.604 0.340 0.249 2.702 0.1040 0.1428 0.0528 0.0188
C -1.068 -2.160 2.730 -1.063 -2.257 2.662 -0.0391 -0.0939 -0.0513 0.0062
C -2.871 -2.100 0.284 -2.841 -2.105 0.423 0.0431 0.0036 0.0495 0.0041
Br -5.412 0.209 1.201 -5.660 0.219 1.214 -0.0305 0.0139 -0.0009 0.0038
B -1.039 -1.053 -1.816 -1.156 -1.061 -1.915 -0.0041 0.0148 -0.0813 0.0042
O 0.488 -3.083 -3.046 0.415 -2.994 -2.899 -0.0173 0.0323 -0.0220 0.0005
O -2.182 0.691 -3.855 -2.202 0.521 -3.775 -0.0055 -0.0148 0.0504 0.0033
H 3.962 -2.104 -0.134 3.938 -1.796 -0.040 -0.0095 0.0674 -0.0151 0.0098
H 4.017 0.151 -2.615 4.033 0.466 -2.474 0.0093 0.0158 -0.0751 -0.0027
H 5.020 1.495 0.728 4.904 1.364 0.652 -0.0216 -0.0390 -0.0541 0.0059
H -1.198 4.001 -0.124 -1.299 4.091 -0.102 -0.0168 0.0151 0.0107 0.0016
H 1.105 4.192 -2.379 1.092 3.960 -2.425 0.0069 -0.0043 -0.0035 0.0005
H 2.056 4.717 0.838 1.894 4.692 0.766 -0.0020 0.0139 0.0047 -0.0002
H 2.180 0.215 3.814 2.037 0.220 3.871 -0.0410 -0.0101 -0.0128 0.0025
H -0.824 1.775 3.217 -0.911 1.721 3.408 0.0041 -0.0205 0.0041 0.0008
H -2.051 -2.678 4.449 -1.990 -2.624 4.462 -0.0005 0.0107 0.0039 0.0003
H 0.153 -3.768 2.271 0.249 -3.808 2.282 0.0035 -0.0019 0.0041 0.0002
H -3.538 -3.976 0.104 -3.773 -3.888 0.020 -0.0160 -0.0129 -0.0113 0.0018
H 0.446 -2.865 -4.951 0.449 -2.873 -4.705 -0.0021 -0.0009 0.0484 0.0060
H -3.761 1.453 -3.139 -3.757 1.274 -3.226 0.0298 -0.0152 -0.0148 0.0021

Sum of the work: 0.1088 hartree. Energy above the relaxed shape: 0.1154 hartree

## C=C[C@@H](CF)S/C=C\c1ccc(OC)cc1

31
positions, relaxed positions, forces, work
C 0.822 -8.713 4.103 0.822 -8.713 4.103 0.0001 -0.0001 -0.0003 0.0000
C 1.854 -7.726 2.028 1.854 -7.726 2.028 -0.0001 0.0000 -0.0004 0.0000
C 3.273 -5.289 2.013 3.273 -5.289 2.013 -0.0002 -0.0001 -0.0003 0.0000
C 5.918 -5.564 0.948 5.918 -5.564 0.948 0.0002 0.0001 -0.0005 0.0000
F 5.818 -6.466 -1.508 5.818 -6.466 -1.508 0.0001 0.0001 0.0004 0.0000
S 1.641 -2.889 0.138 1.641 -2.889 0.138 -0.0002 0.0002 0.0000 0.0000
C -0.997 -2.447 2.074 -0.997 -2.447 2.074 0.0002 -0.0004 0.0000 0.0000
C -2.550 -0.438 2.102 -2.550 -0.438 2.102 -0.0001 0.0002 0.0002 0.0000
C -2.441 1.866 0.584 -2.441 1.866 0.584 0.0006 0.0004 -0.0012 0.0000
C -1.286 2.018 -1.779 -1.286 2.018 -1.779 0.0001 -0.0004 -0.0004 0.0000
C -1.210 4.276 -3.134 -1.210 4.276 -3.134 -0.0005 -0.0012 0.0016 0.0000
C -2.310 6.440 -2.126 -2.310 6.440 -2.126 -0.0028 0.0086 0.0009 0.0000
O -2.335 8.735 -3.279 -2.335 8.735 -3.279 0.0003 -0.0008 -0.0004 0.0000
C -1.159 8.896 -5.672 -1.159 8.896 -5.672 0.0000 0.0006 -0.0003 0.0000
C -3.510 6.319 0.222 -3.510 6.319 0.222 -0.0347 0.0650 0.0314 0.0000
C -3.579 4.067 1.536 -3.579 4.067 1.536 -0.0032 0.0051 0.0035 0.0000
H 0.990 -7.783 5.917 0.990 -7.783 5.917 0.0000 0.0001 0.0002 0.0000
H -0.206 -10.476 4.041 -0.206 -10.476 4.041 0.0000 0.0000 0.0001 0.0000
H 1.665 -8.662 0.217 1.665 -8.662 0.217 0.0000 0.0001 0.0004 0.0000
H 3.460 -4.556 3.933 3.460 -4.556 3.933 0.0000 0.0001 0.0003 0.0000
H 6.987 -6.920 2.071 6.987 -6.920 2.071 0.0000 0.0000 0.0000 0.0000
H 6.889 -3.748 0.912 6.889 -3.748 0.912 -0.0001 -0.0003 0.0001 0.0000
H -1.387 -4.020 3.326 -1.387 -4.020 3.326 0.0001 0.0003 -0.0001 0.0000
H -4.070 -0.516 3.473 -4.070 -0.516 3.473 -0.0001 0.0001 0.0000 0.0000
H -0.478 0.352 -2.639 -0.478 0.352 -2.639 0.0001 0.0000 0.0001 0.0000
H -0.308 4.305 -4.963 -0.308 4.305 -4.963 -0.0002 0.0004 0.0001 0.0000
H 0.843 8.416 -5.554 0.843 8.416 -5.554 0.0001 0.0000 -0.0001 0.0000
H -1.360 10.848 -6.270 -1.360 10.848 -6.270 0.0001 -0.0006 0.0002 0.0000
H -2.082 7.659 -7.040 -2.082 7.659 -7.040 0.0001 -0.0001 -0.0001 0.0000
H -4.635 8.519 1.194 -4.374 8.012 0.969 0.0400 -0.0771 -0.0351 0.0287
H -4.517 3.996 3.353 -4.517 3.996 3.353 0.0001 -0.0004 -0.0002 0.0000

Sum of the work: 0.0287 hartree. Energy above the relaxed shape: 0.0386 hartree